Acidities, computed (gas phase, 298.15 K, machine-learned potential, ±0.5 kcal/mol):

**CC(C)C1CCOC1=O**

ion formed: atom; deprotonation enthalpy (kcal/mol)
CC(C)[C-]1CCOC1=O: C; 368.1

**FCNCS**

FCNC[S-]: S; 348.9

**CC(=CN(C)C)CO**

CC(=CN(C)C)C[O-]: O; 376.3

**CC(=O)CCS(=O)(=O)O**

CC(=O)CCS(=O)(=O)[O-]: O; 316.5
CC(=O)C[CH-]S(=O)(=O)O: C; 361.2

**CC(C)(CN)[N+](=O)[O-]**

CC(C)(C[NH-])[N+](=O)[O-]: N; 377.5